# Isomers of C10H14O3, computed (gas phase, 298.15 K, from a machine-learned potential, ±1 kJ/mol)

| isomer | ΔH relative to the lowest isomer listed (kJ/mol) |
| --- | --- |
| C=CC/C=C\[C@@H](OC=C)OC(C)=O | 5 |
| C=CC/C=C/[C@@H](OC=C)OC(C)=O | 0 |